## Calculated bond dissociation enthalpies (gas phase, 298.15 K, ±2 kJ/mol)

### COC(=O)C1CCC(CO)CC1

bond: radicals formed; bond dissociation enthalpy (kJ/mol)
C-O: methyl radical, [CH3] + [O]C(=O)C1CCC(CO)CC1; 364.8
C-O: methoxy radical, C[O] + O=[C]C1CCC(CO)CC1; 418.4
C-C: CO[C]=O + OCC1CC[CH]CC1; 388.6
C-C: COC(=O)C1CC[CH]CC1 + [CH2]O; 360.0
C-O: [CH2]C1CCC(C(=O)OC)CC1 + hydroxyl radical, [OH]; 393.7
C-H: [CH2]OC(=O)C1CCC(CO)CC1 + hydrogen atom, [H]; 415.3
C-H: COC(=O)[C]1CCC(CO)CC1 + hydrogen atom, [H]; 381.7
C-H: COC(=O)C1[CH]CC(CO)CC1 + hydrogen atom, [H]; 418.3
C-H: COC(=O)C1C[CH]C(CO)CC1 + hydrogen atom, [H]; 413.8
C-H: COC(=O)C1CC[C](CO)CC1 + hydrogen atom, [H]; 408.7
C-H: COC(=O)C1CCC([CH]O)CC1 + hydrogen atom, [H]; 398.5
O-H: COC(=O)C1CCC(C[O])CC1 + hydrogen atom, [H]; 437.1

### O=C(NCC1CC1)OCF

C-N: O=[C]OCF + [NH]CC1CC1; 424.4
C-N: [NH]C(=O)OCF + [CH2]C1CC1; 392.3
C-C: [CH2]NC(=O)OCF + [CH]1CC1; 383.9
C-O: O=[C]NCC1CC1 + [O]CF; 389.8
C-O: [O]C(=O)NCC1CC1 + [CH2]F; 388.9
C-F: [CH2]OC(=O)NCC1CC1 + fluorine atom, [F]; 477.0
N-H: O=C([N]CC1CC1)OCF + hydrogen atom, [H]; 449.1
C-H: O=C(N[CH]C1CC1)OCF + hydrogen atom, [H]; 382.6
C-H: O=C(NC[C]1CC1)OCF + hydrogen atom, [H]; 439.8
C-H: O=C(NCC1[CH]C1)OCF + hydrogen atom, [H]; 447.8
C-H: O=C(NCC1CC1)O[CH]F + hydrogen atom, [H]; 418.5